Bond dissociation enthalpies (computed, gas phase, 298.15 K, machine-learned potential, ±0.5 kcal/mol)

**CSc1cc2cccc(C(C)(C)C)c2[nH]1**

bond: radicals formed; bond dissociation enthalpy (kcal/mol)
C-S: [CH3] + CC(C)(C)c1cccc2cc([S])[nH]c12; 58.6
C-C: CSc1cc2cccc([C](C)C)c2[nH]1 + [CH3]; 75.4
N-H: CSC1=Cc2cccc(C(C)(C)C)c2[N]1 + [H]; 85.0
C-S: C[S] + CC(C)(C)c1cccc2c[c][nH]c12; 93.5
C-H: [CH2]Sc1cc2cccc(C(C)(C)C)c2[nH]1 + [H]; 94.5
C-C: CSc1cc2ccc[c]c2[nH]1 + C[C](C)C; 98.7
C-H: [CH2]C(C)(C)c1cccc2cc(SC)[nH]c12 + [H]; 100.2
C-H: CSc1cc2cc[c]c(C(C)(C)C)c2[nH]1 + [H]; 111.2
C-H: CSc1cc2c[c]cc(C(C)(C)C)c2[nH]1 + [H]; 112.9
C-H: CSc1cc2[c]ccc(C(C)(C)C)c2[nH]1 + [H]; 113.4
C-H: CSc1[c]c2cccc(C(C)(C)C)c2[nH]1 + [H]; 120.2

**CC(C)(C)C(Br)Cc1ccco1**

C-Br: CC(C)(C)[CH]Cc1ccco1 + [Br]; 70.8
C-C: CC(C)(C)[CH]Br + [CH2]c1ccco1; 72.5
C-C: [CH3] + C[C](C)C(Br)Cc1ccco1; 81.6
C-H: CC(C)(C)C(Br)[CH]c1ccco1 + [H]; 82.7
C-C: C[C](C)C + Br[CH]Cc1ccco1; 86.0
C-H: CC(C)(C)[C](Br)Cc1ccco1 + [H]; 97.0
C-H: [CH2]C(C)(C)C(Br)Cc1ccco1 + [H]; 101.4
C-C: [CH2]C(Br)C(C)(C)C + [c]1ccco1; 109.1
C-H: CC(C)(C)C(Br)Cc1cc[c]o1 + [H]; 119.8
C-H: CC(C)(C)C(Br)Cc1c[c]co1 + [H]; 119.8
C-H: CC(C)(C)C(Br)Cc1[c]cco1 + [H]; 120.1

**C=COC(=O)CC(F)F**

C-O: C=C[O] + O=[C]CC(F)F; 77.1
C-C: [CH2]C(=O)OC=C + F[CH]F; 89.9
C-C: C=CO[C]=O + [CH2]C(F)F; 94.0
C-H: C=COC(=O)[CH]C(F)F + [H]; 98.0
C-O: [CH]=C + [O]C(=O)CC(F)F; 102.3
C-H: C=COC(=O)C[C](F)F + [H]; 103.3
C-H: C=[C]OC(=O)CC(F)F + [H]; 113.4
C-H: [CH]=COC(=O)CC(F)F + [H]; 114.3
C-F: C=COC(=O)C[CH]F + [F]; 120.9

**N#CN1CCC(CN)C1**

C-C: N#CN1C[CH]CC1 + [CH2]N; 80.9
C-N: [CH2]C1CCN(C#N)C1 + [NH2]; 86.0
C-H: N#CN1CCC([CH]N)C1 + [H]; 92.1
C-H: N#CN1[CH]CC(CN)C1 + [H]; 92.6
C-H: N#CN1[CH]C(CN)CC1 + [H]; 92.8
C-H: N#CN1CC[C](CN)C1 + [H]; 96.7
C-H: N#CN1C[CH]C(CN)C1 + [H]; 98.7
N-H: N#CN1CCC(C[NH])C1 + [H]; 99.8
C-N: [C]#N + NCC1CC[N]C1; 108.9

**CC(=O)OC(=O)C[SiH3]**

C-Si: [CH2]C(=O)OC(C)=O + [SiH3]; 83.4
C-C: CC(=O)O[C]=O + [CH2][SiH3]; 88.8
C-O: CC([O])=O + O=[C]C[SiH3]; 89.2
C-O: C[C]=O + [O]C(=O)C[SiH3]; 89.6
C-C: [CH3] + O=[C]OC(=O)C[SiH3]; 92.0
Si-H: CC(=O)OC(=O)C[SiH2] + [H]; 93.0
C-H: CC(=O)OC(=O)[CH][SiH3] + [H]; 95.9
C-H: [CH2]C(=O)OC(=O)C[SiH3] + [H]; 99.1

**C#CC1CC(SC)C(=O)O1**

C-S: C#CC1C[CH]C(=O)O1 + C[S]; 68.3
C-S: C#CC1CC([S])C(=O)O1 + [CH3]; 76.6
C-H: C#CC1C[C](SC)C(=O)O1 + [H]; 85.3
C-H: C#C[C]1CC(SC)C(=O)O1 + [H]; 86.5
C-H: C#CC1CC(S[CH2])C(=O)O1 + [H]; 96.2
C-H: C#CC1[CH]C(SC)C(=O)O1 + [H]; 100.2
C-C: [C]#C + CSC1C[CH]OC1=O; 120.7
C-H: [C]#CC1CC(SC)C(=O)O1 + [H]; 133.8

**NC(=O)CC=CS**

C-C: N[C]=O + [CH2]C=CS; 70.6
S-H: NC(=O)CC=C[S] + [H]; 79.5
C-H: NC(=O)[CH]C=CS + [H]; 79.8
C-S: [CH]=CCC(N)=O + [SH]; 87.7
C-C: [CH2]C(N)=O + [CH]=CS; 98.3
C-N: [NH2] + O=[C]CC=CS; 99.5
C-H: NC(=O)CC=[C]S + [H]; 105.3
C-H: NC(=O)C[C]=CS + [H]; 108.3
N-H: [NH]C(=O)CC=CS + [H]; 113.1